## Enthalpies of homolysis, computed (gas phase, 298.15 K, some bonds left out, ±2 kJ/mol)

### O=C(O)CNO

| bond | radicals formed | enthalpy of homolysis (kJ/mol) |
| --- | --- | --- |
| C-O | O=[C]CNO + hydroxyl radical ([OH]) | 458 |
| C-C | O=[C]O + [CH2]NO | 365 |
| C-H | O=C(O)[CH]NO + hydrogen atom ([H]) | 355 |
| N-H | O=C(O)C[N]O + hydrogen atom ([H]) | 351 |
| C-N | [CH2]C(=O)O + [NH]O | 274 |
| N-O | [NH]CC(=O)O + hydroxyl radical ([OH]) | 262 |

### COCOCOCS(C)(=O)=O

| bond | radicals formed | enthalpy of homolysis (kJ/mol) |
| --- | --- | --- |
| C-H | [CH2]S(=O)(=O)COCOCOC + hydrogen atom ([H]) | 440 |
| C-H | COCO[CH]OCS(C)(=O)=O + hydrogen atom ([H]) | 416 |
| C-H | CO[CH]OCOCS(C)(=O)=O + hydrogen atom ([H]) | 415 |
| C-H | [CH2]OCOCOCS(C)(=O)=O + hydrogen atom ([H]) | 409 |
| C-H | COCOCO[CH]S(C)(=O)=O + hydrogen atom ([H]) | 408 |
| C-O | [CH2]OCOC + CS(=O)(=O)C[O] | 385 |
| C-O | methoxy radical (C[O]) + [CH2]OCOCS(C)(=O)=O | 376 |
| C-O | COC[O] + [CH2]OCS(C)(=O)=O | 376 |
| C-O | [CH2]OC + CS(=O)(=O)COC[O] | 366 |
| C-O | COCOC[O] + [CH2]S(C)(=O)=O | 361 |
| C-O | methyl radical ([CH3]) + CS(=O)(=O)COCOC[O] | 349 |
| C-S | COCOCOC[S](=O)=O + methyl radical ([CH3]) | 299 |
| C-S | [CH2]OCOCOC + C[S](=O)=O | 285 |

### OCc1cnc(CO)cn1

| bond | radicals formed | enthalpy of homolysis (kJ/mol) |
| --- | --- | --- |
| C-H | OCc1[c]nc(CO)cn1 + hydrogen atom ([H]) | 451 |
| O-H | [O]Cc1cnc(CO)cn1 + hydrogen atom ([H]) | 444 |
| C-C | [CH2]O + OCc1cn[c]cn1 | 409 |
| C-O | hydroxyl radical ([OH]) + [CH2]c1cnc(CO)cn1 | 347 |
| C-H | O[CH]c1cnc(CO)cn1 + hydrogen atom ([H]) | 330 |

### O=C(O)c1cccc(Br)n1

| bond | radicals formed | enthalpy of homolysis (kJ/mol) |
| --- | --- | --- |
| C-H | O=C(O)c1[c]ccc(Br)n1 + hydrogen atom ([H]) | 488 |
| C-H | O=C(O)c1cc[c]c(Br)n1 + hydrogen atom ([H]) | 482 |
| C-H | O=C(O)c1c[c]cc(Br)n1 + hydrogen atom ([H]) | 473 |
| O-H | [O]C(=O)c1cccc(Br)n1 + hydrogen atom ([H]) | 472 |
| C-O | O=[C]c1cccc(Br)n1 + hydroxyl radical ([OH]) | 472 |
| C-C | O=[C]O + Brc1ccc[c]n1 | 429 |
| C-Br | O=C(O)c1ccc[c]n1 + bromine atom ([Br]) | 327 |

### CCc1oncc1C(C)O

| bond | radicals formed | enthalpy of homolysis (kJ/mol) |
| --- | --- | --- |
| C-H | CCc1on[c]c1C(C)O + hydrogen atom ([H]) | 488 |
| C-C | ethyl radical ([CH2]C) + CC(O)c1[c]onc1 | 467 |
| O-H | CCc1oncc1C(C)[O] + hydrogen atom ([H]) | 450 |
| C-C | CCc1[c]cno1 + C[CH]O | 448 |
| C-H | [CH2]C(O)c1cnoc1CC + hydrogen atom ([H]) | 432 |
| C-H | [CH2]Cc1oncc1C(C)O + hydrogen atom ([H]) | 428 |
| C-H | CCc1oncc1[C](C)O + hydrogen atom ([H]) | 364 |
| C-H | C[CH]c1oncc1C(C)O + hydrogen atom ([H]) | 362 |
| C-O | C[CH]c1cnoc1CC + hydroxyl radical ([OH]) | 356 |
| C-C | CCc1oncc1[CH]O + methyl radical ([CH3]) | 328 |
| C-C | methyl radical ([CH3]) + [CH2]c1oncc1C(C)O | 324 |

### NCC([SiH3])=S

| bond | radicals formed | enthalpy of homolysis (kJ/mol) |
| --- | --- | --- |
| N-H | [NH]CC([SiH3])=S + hydrogen atom ([H]) | 422 |
| Si-H | NCC([SiH2])=S + hydrogen atom ([H]) | 367 |
| C-Si | NC[C]=S + [SiH3] | 321 |
| C-C | [CH2]N + [SiH3][C]=S | 297 |
| C-N | amino radical ([NH2]) + [CH2]C([SiH3])=S | 279 |
| C-H | N[CH]C([SiH3])=S + hydrogen atom ([H]) | 255 |